**Isomers (calculated, isolated molecules, 298.15 K, ±0.3 kcal/mol)**

C11H13NOS:

| isomer | relative enthalpy (kcal/mol) |
| --- | --- |
| C=CO[C@H](/C=C\SC)c1ccncc1 | 0.0 |
| C=CO[C@H](/C=C/SC)c1ccncc1 | 1.3 |

C16H31N5O3:

| isomer | relative enthalpy (kcal/mol) |
| --- | --- |
| CN1CO[C@]2(C)N[C@H](NC(=O)NC3CCCC3)O[C@@H]2[C@H](N(C)C)C1 | 0.0 |
| CN1CO[C@]2(C)N[C@H](NC(=O)NC3CCCC3)O[C@@H]2[C@@H](N(C)C)C1 | 2.7 |
| CN1CO[C@]2(C)N[C@H](NC(=O)NC3CCCC3)O[C@H]2[C@H](N(C)C)C1 | 4.3 |
| CN1CO[C@]2(C)N[C@H](NC(=O)NC3CCCC3)O[C@H]2[C@@H](N(C)C)C1 | 13.0 |

C9H13ClN4O2S2:

| isomer | relative enthalpy (kcal/mol) |
| --- | --- |
| COc1nnc(C[C@]2(O)CSCS[C@@H]2N)c(Cl)n1 | 0.0 |
| COc1nnc(C[C@]2(O)CSCS[C@H]2N)c(Cl)n1 | 0.2 |

C10H17F3N2O2S:

| isomer | relative enthalpy (kcal/mol) |
| --- | --- |
| ON[C@H]1CCCN[C@H]2S[C@@H](OC(F)(F)F)CC[C@H]21 | 0.0 |
| ON[C@H]1CCCN[C@H]2S[C@H](OC(F)(F)F)CC[C@@H]21 | 1.0 |
| ON[C@H]1CCCN[C@H]2S[C@H](OC(F)(F)F)CC[C@H]21 | 1.5 |
| ON[C@H]1CCCN[C@H]2S[C@@H](OC(F)(F)F)CC[C@@H]21 | 1.8 |